Bond dissociation enthalpy by substituent (computed, isolated molecules, 298.15 K, ±0.6 kcal/mol)

substituent: molecule, product, bond dissociation enthalpy (kcal/mol)
methylsulfonyl: Cc1c[nH]c2cc(S(C)(=O)=O)ccc12, Cc1[c][nH]c2cc(S(C)(=O)=O)ccc12 + [H], 119.3
acetyl: CC(=O)c1ccc2c(C)c[nH]c2c1, CC(=O)c1ccc2c(C)[c][nH]c2c1 + [H], 119.1
H: Cc1c[nH]c2ccccc12, Cc1[c][nH]c2ccccc12 + [H], 119.1
methoxycarbonyl: COC(=O)c1ccc2c(C)c[nH]c2c1, COC(=O)c1ccc2c(C)[c][nH]c2c1 + [H], 119.1
hydroxy: Cc1c[nH]c2cc(O)ccc12, Cc1[c][nH]c2cc(O)ccc12 + [H], 119.3

tert-butyl: CC(C)(C)CCCC(C)(C)C, CC(C)(C)[CH]CCC(C)(C)C + [H], 99.4
bromo: CC(C)(C)CCCBr, CC(C)(C)[CH]CCBr + [H], 99.6
2-oxopropyl: CC(=O)CCCCC(C)(C)C, CC(=O)CCC[CH]C(C)(C)C + [H], 99.1
vinyl: C=CCCCC(C)(C)C, C=CCC[CH]C(C)(C)C + [H], 99.3
nitrooxy: CC(C)(C)CCCO[N+](=O)[O-], CC(C)(C)[CH]CCO[N+](=O)[O-] + [H], 99.6